Distorted molecules: computed positions (Å), relaxed positions (Å), forces (kcal/mol/Å, ±0.2) and work on the way back, half of force times distance (kcal/mol); atoms in the order of the SMILES, hydrogens last

OCSC[SiH3]

atom x y z x0 y0 z0 Fx Fy Fz work
O1 -1.616 1.945 -0.205 -1.605 1.987 -0.190 -106.0 -1.6 -66.1 -1.1
C2 -0.435 2.182 0.131 -0.221 2.118 0.017 152.7 -192.2 -233.8 35.8
S3 0.652 0.734 0.841 0.536 0.699 0.831 -37.4 -2.1 -21.7 2.3
C4 0.198 -0.570 -0.456 0.260 -0.553 -0.437 163.9 69.5 5.2 5.7
Si5 0.453 -2.117 0.273 0.603 -2.267 0.243 64.4 -127.3 -25.2 14.8
H6 -1.925 1.743 0.601 -2.010 1.801 0.661 -89.8 -34.0 98.3 5.8
H7 -0.052 2.881 0.545 0.025 2.977 0.646 75.6 214.1 143.3 20.4
H8 0.070 2.289 -1.006 0.224 2.254 -0.966 -7.4 -2.0 62.6 0.7
H9 0.998 -0.458 -1.282 0.899 -0.353 -1.299 -48.2 0.8 16.9 2.3
H10 -0.763 -0.570 -0.592 -0.782 -0.500 -0.759 -124.8 21.7 -42.8 5.5
H11 0.496 -3.417 -0.840 0.459 -3.251 -0.848 -13.0 45.9 29.2 3.9
H12 1.837 -2.400 0.723 1.972 -2.334 0.785 -0.5 11.9 6.6 0.6
H13 -0.419 -2.485 1.296 -0.360 -2.577 1.315 -29.3 -4.7 27.7 -0.4

Sum of the work: 96.3 kcal/mol. Energy above the relaxed shape: 94.6 kcal/mol

CN(C)[C@H](O)/C=C\C(=O)Oc1ccccc1

atom x y z x0 y0 z0 Fx Fy Fz work
C1 3.697 -0.095 -2.660 3.697 -0.095 -2.660 0.0 -0.8 0.3 0.0
N2 3.513 -0.233 -1.220 3.513 -0.233 -1.220 0.2 0.2 -0.3 0.0
C3 4.221 -1.407 -0.733 4.221 -1.407 -0.733 0.5 0.4 -0.2 0.0
C4 2.131 -0.245 -0.832 2.131 -0.245 -0.832 0.2 0.6 0.2 0.0
O5 1.409 -1.222 -1.569 1.409 -1.222 -1.569 -0.7 -0.6 -0.1 0.0
C6 1.545 1.139 -1.003 1.545 1.139 -1.003 0.0 0.4 -0.1 0.0
C7 0.337 1.553 -0.599 0.337 1.553 -0.599 0.3 -0.1 -0.1 0.0
C8 -0.646 0.689 0.073 -0.646 0.689 0.073 0.5 0.2 0.0 0.0
O9 -0.571 -0.506 0.231 -0.571 -0.506 0.231 -0.2 -0.4 0.0 0.0
O10 -1.683 1.436 0.521 -1.683 1.436 0.521 -0.2 0.2 -0.2 0.0
C11 -2.718 0.786 1.194 -2.718 0.786 1.194 -1.9 -0.7 2.1 0.0
C12 -3.474 -0.195 0.570 -3.474 -0.195 0.570 -18.2 26.7 80.4 0.0
C13 -4.538 -0.757 1.264 -4.538 -0.757 1.264 0.1 1.2 2.2 0.0
C14 -4.839 -0.337 2.556 -4.839 -0.337 2.556 -0.5 -0.7 -0.1 0.0
C15 -4.073 0.652 3.160 -4.073 0.652 3.160 0.1 0.4 0.2 0.0
C16 -3.001 1.219 2.478 -3.001 1.219 2.478 0.7 0.6 -0.2 0.0
H17 4.755 0.061 -2.862 4.755 0.061 -2.862 0.3 0.0 0.0 0.0
H18 3.357 -0.978 -3.209 3.357 -0.978 -3.209 0.1 0.2 0.1 0.0
H19 3.149 0.766 -3.034 3.149 0.766 -3.034 -0.4 0.5 -0.2 0.0
H20 4.109 -1.476 0.347 4.109 -1.476 0.347 -0.1 -0.1 0.3 0.0
H21 5.281 -1.298 -0.962 5.281 -1.298 -0.962 -0.4 -0.1 0.1 0.0
H22 3.857 -2.335 -1.187 3.857 -2.335 -1.187 -0.1 -0.2 -0.1 0.0
H23 2.097 -0.500 0.232 2.097 -0.500 0.232 0.0 -0.1 0.0 0.0
H24 0.573 -1.335 -1.101 0.573 -1.335 -1.101 0.4 0.1 -0.1 0.0
H25 2.197 1.875 -1.456 2.197 1.875 -1.456 -0.1 -0.2 0.2 0.0
H26 0.041 2.583 -0.733 0.041 2.583 -0.733 -0.2 0.0 -0.1 0.0
H27 -3.250 -0.484 -0.353 -3.229 -0.512 -0.432 20.2 -26.8 -83.6 3.9
H28 -5.132 -1.526 0.792 -5.132 -1.526 0.792 -0.3 -0.4 -0.5 0.0
H29 -5.669 -0.780 3.088 -5.669 -0.780 3.088 0.0 0.1 0.1 0.0
H30 -4.305 0.986 4.161 -4.305 0.986 4.161 0.1 -0.3 -0.3 0.0
H31 -2.391 1.991 2.924 -2.391 1.991 2.924 -0.2 -0.2 0.1 0.0

Sum of the work: 3.9 kcal/mol. Energy above the relaxed shape: 3.6 kcal/mol

CO/C(CO)=N/CCN

atom x y z x0 y0 z0 Fx Fy Fz work
C1 2.366 0.712 -1.555 2.425 0.730 -1.498 91.0 35.7 96.9 5.8
O2 2.209 -0.232 -0.487 2.219 -0.249 -0.485 -29.3 -11.3 21.0 0.0
C3 1.056 -0.054 0.346 1.099 -0.102 0.250 80.7 -21.1 -56.9 5.0
C4 0.999 -1.198 1.347 0.970 -1.218 1.265 -136.3 58.5 -28.6 2.6
O5 0.043 -2.171 0.894 0.039 -2.199 0.867 39.6 -14.6 16.7 -0.1
N6 0.319 0.903 0.027 0.307 0.866 0.032 -34.5 -3.9 21.6 0.3
C7 -0.906 0.978 0.828 -0.902 0.983 0.823 11.0 2.6 -14.3 0.1
C8 -2.100 0.649 -0.013 -2.112 0.648 -0.034 62.7 -9.6 -93.0 0.6
N9 -2.075 -0.704 -0.567 -1.997 -0.728 -0.527 175.8 53.6 50.1 7.2
H10 3.354 0.499 -2.004 3.357 0.456 -1.981 -17.3 -3.9 2.0 0.1
H11 2.480 1.720 -1.022 2.494 1.724 -1.061 -7.4 -23.6 -26.5 0.4
H12 1.611 0.749 -2.209 1.605 0.722 -2.212 -65.8 -2.4 -54.2 0.3
H13 1.860 -1.641 1.411 1.936 -1.707 1.355 111.0 -55.0 5.4 5.9
H14 0.699 -0.804 2.304 0.713 -0.792 2.239 -0.5 2.9 11.6 -0.4
H15 -0.750 -1.766 0.582 -0.763 -1.760 0.528 -24.9 18.8 -9.4 0.5
H16 -0.906 0.330 1.693 -0.911 0.338 1.705 2.2 -3.4 8.4 0.0
H17 -0.952 2.000 1.133 -0.987 2.017 1.160 -10.0 15.5 10.8 0.5
H18 -2.923 0.760 0.508 -3.010 0.721 0.580 -94.2 10.0 64.3 6.2
H19 -2.181 1.349 -0.859 -2.194 1.377 -0.843 5.5 5.7 8.0 0.1
H20 -1.358 -0.813 -1.294 -1.389 -0.749 -1.337 -13.3 5.4 12.0 0.1
H21 -2.835 -1.094 -0.840 -2.896 -1.079 -0.828 -146.2 -60.1 -46.0 3.7

Sum of the work: 38.9 kcal/mol. Energy above the relaxed shape: 36.6 kcal/mol

Nc1ccc(-c2cccs2)cc1

atom x y z x0 y0 z0 Fx Fy Fz work
N1 -2.792 -1.067 2.790 -2.792 -1.067 2.790 0.8 -0.6 0.0 0.0
C2 -1.863 -0.685 1.822 -1.863 -0.685 1.822 -0.2 1.1 -1.7 0.0
C3 -0.501 -0.932 2.004 -0.501 -0.932 2.004 5.1 -1.9 2.7 0.0
C4 0.415 -0.608 1.016 0.415 -0.608 1.016 82.0 -17.6 11.9 0.0
C5 0.007 -0.016 -0.184 0.007 -0.016 -0.184 6.7 -0.9 0.2 0.0
C6 0.992 0.345 -1.206 0.992 0.345 -1.206 0.0 0.3 -0.6 0.0
C7 2.309 0.687 -1.034 2.309 0.687 -1.034 0.4 0.1 -0.3 0.0
C8 2.976 0.980 -2.253 2.976 0.980 -2.253 -0.3 0.2 0.1 0.0
C9 2.156 0.858 -3.338 2.156 0.858 -3.338 0.0 0.0 -0.3 0.0
S10 0.578 0.378 -2.881 0.578 0.378 -2.881 -0.2 0.0 0.1 0.0
C11 -1.358 0.223 -0.360 -1.358 0.223 -0.360 -0.9 -0.6 1.0 0.0
C12 -2.280 -0.108 0.621 -2.280 -0.108 0.621 -0.1 0.0 0.1 0.0
H13 -3.658 -0.556 2.758 -3.658 -0.556 2.758 -0.3 0.3 -0.1 0.0
H14 -2.423 -1.102 3.726 -2.423 -1.102 3.726 0.0 -0.1 0.3 0.0
H15 -0.161 -1.397 2.920 -0.161 -1.397 2.920 -0.3 0.1 0.0 0.0
H16 1.670 -0.877 1.201 1.462 -0.832 1.170 -93.2 19.8 -13.7 10.4
H17 2.773 0.751 -0.061 2.773 0.751 -0.061 0.1 0.2 -0.1 0.0
H18 4.011 1.279 -2.319 4.011 1.279 -2.319 0.0 -0.1 -0.1 0.0
H19 2.392 1.023 -4.376 2.392 1.023 -4.376 0.1 -0.1 0.3 0.0
H20 -1.705 0.692 -1.272 -1.705 0.692 -1.272 0.6 -0.1 0.3 0.0
H21 -3.332 0.088 0.459 -3.332 0.088 0.459 -0.1 0.0 -0.1 0.0

Sum of the work: 10.4 kcal/mol. Energy above the relaxed shape: 12.7 kcal/mol

OB(O)C/C(O)=C\S

atom x y z x0 y0 z0 Fx Fy Fz work
O1 0.355 1.681 -1.067 0.338 1.633 -1.023 -13.8 -10.5 -2.4 0.3
B2 1.233 0.932 -0.393 1.265 0.921 -0.324 94.1 -6.4 49.6 3.3
O3 2.689 1.349 -0.307 2.563 1.323 -0.356 -89.7 23.2 -56.3 6.7
C4 0.855 -0.388 0.549 0.906 -0.387 0.497 54.5 -4.4 -92.7 3.8
C5 -0.590 -0.350 0.836 -0.541 -0.472 0.822 53.9 -78.4 -77.7 6.6
O6 -0.757 0.073 2.015 -0.826 0.154 1.998 -40.7 48.4 89.5 2.6
C7 -1.543 -0.875 0.055 -1.512 -1.008 0.060 9.2 -31.9 -40.3 2.2
S8 -1.136 -1.967 -1.419 -1.172 -1.944 -1.392 -9.6 36.2 34.6 1.1
H9 -0.506 1.243 -0.936 -0.541 1.255 -0.939 1.7 9.6 -7.2 0.0
H10 2.723 2.119 -0.983 2.682 2.098 -0.908 5.6 -41.6 40.6 1.8
H11 1.519 -0.361 1.416 1.487 -0.417 1.418 -11.0 -1.7 0.3 0.2
H12 1.259 -1.295 -0.193 1.200 -1.240 -0.114 -32.7 48.6 47.4 4.2
H13 -1.706 0.064 2.142 -1.771 0.098 2.165 -9.0 5.4 19.1 0.6
H14 -2.551 -1.015 0.374 -2.539 -0.974 0.402 -12.7 6.4 6.8 0.2
H15 -1.517 -1.013 -2.264 -1.537 -1.036 -2.308 0.0 -3.1 -11.2 0.3

Sum of the work: 33.9 kcal/mol. Energy above the relaxed shape: 36.0 kcal/mol

CC(=O)ONC(=S)NC(N)=O

atom x y z x0 y0 z0 Fx Fy Fz work
C1 0.327 -3.125 0.758 0.354 -3.221 0.840 115.0 21.8 181.4 7.9
C2 1.222 -1.964 0.505 1.163 -2.002 0.537 -170.5 -17.5 -98.5 3.8
O3 2.211 -1.535 0.817 2.232 -1.703 0.988 159.5 16.5 90.5 8.0
O4 0.555 -1.193 -0.513 0.522 -1.234 -0.401 -4.7 -39.4 6.1 1.2
N5 1.333 -0.063 -0.756 1.274 -0.083 -0.760 -146.8 -4.7 -99.1 4.6
C6 0.575 1.041 -0.578 0.627 1.122 -0.543 196.1 70.7 10.2 8.1
S7 1.507 2.438 -0.379 1.572 2.477 -0.475 11.0 10.6 -2.8 0.7
N8 -0.630 0.980 -0.519 -0.719 1.013 -0.492 -262.0 -85.6 -0.2 10.2
C9 -1.770 1.970 -0.346 -1.758 1.972 -0.366 -27.9 -193.8 -6.3 -0.3
N10 -1.368 3.101 -0.331 -1.391 3.257 -0.301 57.0 348.6 4.1 26.6
O11 -2.913 1.558 -0.243 -2.894 1.552 -0.327 19.5 -11.1 -3.4 0.4
H12 0.288 -3.780 0.060 0.320 -3.856 -0.041 5.0 -94.4 -112.6 9.4
H13 -0.621 -2.924 1.048 -0.665 -2.944 1.098 -64.5 31.9 18.1 1.6
H14 0.839 -3.690 1.776 0.821 -3.753 1.661 -32.8 31.5 -66.8 3.1
H15 2.107 -0.151 -0.294 2.189 -0.133 -0.319 131.7 3.5 72.6 4.5
H16 -1.096 -0.012 -0.599 -1.102 0.081 -0.540 29.6 56.8 5.2 2.7
H17 -2.084 3.916 -0.252 -2.127 3.932 -0.216 20.7 -61.0 -1.5 -1.0
H18 -0.433 3.708 -0.414 -0.417 3.521 -0.345 -35.8 -84.6 2.9 7.7

Sum of the work: 99.3 kcal/mol. Energy above the relaxed shape: 96.9 kcal/mol